Proton affinities (calculated, isolated molecules, 298.15 K, machine-learned potential, ±3 kJ/mol):

Brc1ncn[nH]1

ion formed: atom | proton affinity (kJ/mol)
Brc1[nH]nc[nH+]1: N | 875
Brc1nc[nH+][nH]1: N | 832

CC(C)(C)c1cc2ccc(C=O)cc2o1

CC(C)(C)c1cc2ccc(C=[OH+])cc2o1: O | 885

Sc1ccc2cccc(-c3ccccc3)c2c1

[SH2+]c1ccc2cccc(-c3ccccc3)c2c1: S | 809

CC(=O)NCOC(=O)c1cccc(S)c1

CC(=[OH+])NCOC(=O)c1cccc(S)c1: O | 914
CC(=O)NCOC(=[OH+])c1cccc(S)c1: O | 856
CC(=O)NCOC(=O)c1cccc([SH2+])c1: S | 786

c1ccc(CCNCc2ccccc2)cc1

c1ccc(CC[NH2+]Cc2ccccc2)cc1: N | 977

C=C(C)CC(N)=O

C=C(C)CC(N)=[OH+]: O | 890